**Enthalpies of isomers, calculated (gas phase, 298.15 K, ±0.3 kcal/mol)**

C7H12N2O:

| isomer | enthalpy above the lowest of these (kcal/mol) |
| --- | --- |
| COCN(C)/C=C/CC#N | 0.0 |
| COCN(C)/C=C\CC#N | 4.2 |

C16H32O2Si:

| isomer | enthalpy above the lowest of these (kcal/mol) |
| --- | --- |
| CCO[C@@H]1[C@H]([Si](C)(C)C)CC[C@]2(O)CCCCC[C@@H]12 | 3.4 |
| CCO[C@@H]1[C@H]([Si](C)(C)C)CC[C@@]2(O)CCCCC[C@@H]12 | 0.0 |
| CCO[C@@H]1[C@@H]2CCCCC[C@@]2(O)CC[C@@H]1[Si](C)(C)C | 0.4 |
| CCO[C@@H]1[C@@H]2CCCCC[C@]2(O)CC[C@@H]1[Si](C)(C)C | 7.4 |

C7H9NO:

| isomer | enthalpy above the lowest of these (kcal/mol) |
| --- | --- |
| C#C/C=C/OCC(=C)N | 0.0 |
| C#C/C=C\OCC(=C)N | 0.2 |

C11H20O5:

| isomer | enthalpy above the lowest of these (kcal/mol) |
| --- | --- |
| CCO[C@@H]1C[C@@H](C(=O)O[C@H](O)CO)[C@@H]1CC | 2.0 |
| CCO[C@@H]1C[C@H](C(=O)O[C@@H](O)CO)[C@H]1CC | 0.0 |
| CCO[C@@H]1C[C@@H](C(=O)O[C@@H](O)CO)[C@H]1CC | 1.2 |
| CCO[C@@H]1C[C@@H](C(=O)O[C@@H](O)CO)[C@@H]1CC | 4.1 |

C14H24ClNS2:

| isomer | enthalpy above the lowest of these (kcal/mol) |
| --- | --- |
| C=C[C@@H](S[C@H]1CCCSCN1)C1(Cl)CCCCC1 | 0.8 |
| C=C[C@@H](S[C@@H]1CCCSCN1)C1(Cl)CCCCC1 | 0.0 |

C12H14N2O:

| isomer | enthalpy above the lowest of these (kcal/mol) |
| --- | --- |
| CC(C)(C)c1c(C#N)cccc1/C=N/O | 0.0 |
| CC(C)(C)c1c(C#N)cccc1/C=N\O | 0.7 |